Calculated enthalpies of homolysis (isolated molecules, 298.15 K, some bonds left out, from a machine-learned potential, ±0.6 kcal/mol)

N#CCC(=O)CCC=O

bond: radicals formed; enthalpy of homolysis (kcal/mol)
- C-C: [C]#N + [CH2]C(=O)CCC=O; 113.5
- C-C: [CH2]C#N + O=[C]CCC=O; 76.9
- C-C: N#CC[C]=O + [CH2]CC=O; 88.4
- C-C: [CH2]C(=O)CC#N + [CH2]C=O; 78.8
- C-C: [CH2]CC(=O)CC#N + formyl radical, [CH]=O; 85.6
- C-H: N#C[CH]C(=O)CCC=O + hydrogen atom, [H]; 90.2
- C-H: N#CCC(=O)[CH]CC=O + hydrogen atom, [H]; 94.1
- C-H: N#CCC(=O)C[CH]C=O + hydrogen atom, [H]; 93.6
- C-H: N#CCC(=O)CC[C]=O + hydrogen atom, [H]; 90.9

NCc1cn[nH]c1C=NC1CCc2nonc2C1

- C-N: amino radical, [NH2] + [CH2]c1cn[nH]c1C=NC1CCc2nonc2C1; 74.1
- C-C: [CH2]N + [c]1cn[nH]c1C=NC1CCc2nonc2C1; 103.8
- C-C: NCc1[c][nH]nc1 + [CH]=NC1CCc2nonc2C1; 116.6
- C-N: [N]=Cc1[nH]ncc1CN + [CH]1CCc2nonc2C1; 79.4
- N-H: [NH]Cc1cn[nH]c1C=NC1CCc2nonc2C1 + hydrogen atom, [H]; 101.1
- C-H: N[CH]c1cn[nH]c1C=NC1CCc2nonc2C1 + hydrogen atom, [H]; 81.9
- C-H: NCc1[c]n[nH]c1C=NC1CCc2nonc2C1 + hydrogen atom, [H]; 117.7
- N-H: NCC1=C(C=NC2CCc3nonc3C2)[N]N=C1 + hydrogen atom, [H]; 105.9
- C-H: NCc1cn[nH]c1[C]=NC1CCc2nonc2C1 + hydrogen atom, [H]; 98.0
- C-H: NCc1cn[nH]c1C=N[C]1CCc2nonc2C1 + hydrogen atom, [H]; 82.4
- C-H: NCc1cn[nH]c1C=NC1[CH]Cc2nonc2C1 + hydrogen atom, [H]; 100.3
- C-H: NCc1cn[nH]c1C=NC1C[CH]c2nonc2C1 + hydrogen atom, [H]; 89.3
- C-H: NCc1cn[nH]c1C=NC1[CH]c2nonc2CC1 + hydrogen atom, [H]; 90.8

C#CC1CN1CCO

- C-C: [C]#C + OCCN1[CH]C1; 129.6
- C-N: C#CC1C[N]1 + [CH2]CO; 82.5
- C-C: C#CC1CN1[CH2] + [CH2]O; 84.9
- C-O: C#CC1CN1C[CH2] + hydroxyl radical, [OH]; 96.5
- C-H: [C]#CC1CN1CCO + hydrogen atom, [H]; 131.7
- C-H: C#C[C]1CN1CCO + hydrogen atom, [H]; 96.7
- C-H: C#CC1[CH]N1CCO + hydrogen atom, [H]; 103.9
- C-H: C#CC1CN1[CH]CO + hydrogen atom, [H]; 96.4
- C-H: C#CC1CN1C[CH]O + hydrogen atom, [H]; 94.7
- O-H: C#CC1CN1CC[O] + hydrogen atom, [H]; 106.7

CC(=O)Nc1c(S(=O)(=O)Nc2nnno2)n[nH]c1Cl

- C-C: methyl radical, [CH3] + O=[C]Nc1c(S(=O)(=O)Nc2nnno2)n[nH]c1Cl; 92.8
- C-N: acetyl radical, C[C]=O + [NH]c1c(S(=O)(=O)Nc2nnno2)n[nH]c1Cl; 85.8
- C-N: CC([NH])=O + O=S(=O)(Nc1nnno1)c1[c]c(Cl)[nH]n1; 121.7
- C-S: CC(=O)Nc1[c]n[nH]c1Cl + O=[S](=O)Nc1nnno1; 94.4
- N-S: CC(=O)Nc1c([S](=O)=O)n[nH]c1Cl + [NH]c1nnno1; 69.2
- C-Cl: CC(=O)Nc1[c][nH]nc1S(=O)(=O)Nc1nnno1 + chlorine atom, [Cl]; 97.4
- C-H: [CH2]C(=O)Nc1c(S(=O)(=O)Nc2nnno2)n[nH]c1Cl + hydrogen atom, [H]; 99.1
- N-H: CC(=O)[N]c1c(S(=O)(=O)Nc2nnno2)n[nH]c1Cl + hydrogen atom, [H]; 96.9
- N-H: CC(=O)Nc1c(S(=O)(=O)[N]c2nnno2)n[nH]c1Cl + hydrogen atom, [H]; 106.7
- N-H: CC(=O)NC1=C(Cl)[N]N=C1S(=O)(=O)Nc1nnno1 + hydrogen atom, [H]; 101.9